# Geometry (calculated, gas phase, Å, at the energy minimum)

29
C10H14O4S
H 1.0796 1.8490 0.7079
C 0.7412 0.6516 -3.0668
H 2.2359 -2.0216 2.5112
H -2.1168 -0.7561 0.6742
H -2.7251 1.0341 -1.4279
H -0.3079 0.3732 -4.9167
C -1.7606 0.9160 -1.9014
H 1.0058 -0.7090 0.4553
C -1.6487 0.6877 -3.2628
C 0.7839 -0.1698 1.3775
C -1.6232 -1.6405 1.0632
S -0.4319 -1.1485 2.2638
C 0.2659 1.2337 1.0973
H -2.5435 0.6169 -3.8646
O 2.7991 -1.3213 2.1617
O -1.0712 -0.3046 3.2311
H 1.5487 0.9510 -1.1088
H -2.3226 -2.2792 1.5986
H -1.1239 -2.2007 0.2772
H 1.7949 0.1208 3.2698
O -0.8406 1.2516 0.2135
O 0.2473 -2.3393 2.7117
H -0.0980 1.6802 2.0196
C 0.6449 0.8802 -1.6943
C -0.3947 0.5529 -3.8554
C 2.0560 -0.1327 2.2372
C -0.6129 1.0143 -1.1139
H 1.7206 0.5491 -3.5120
H 2.6976 0.6607 1.8539
SMILES: CS(=O)(=O)[C@H](CO)COc1ccccc1

28
C10H13ClO3S
H 2.5060 -0.8524 0.0268
C -1.0896 1.0197 0.1703
O 0.8362 -2.9850 1.5528
C -1.3180 3.6954 -0.5621
H -2.1259 0.6111 -1.6646
C 1.6246 -0.3539 0.4425
H 1.6169 -4.4749 -0.7227
H 1.3175 -3.1858 -1.9178
O -0.8869 -3.3300 -0.2032
Cl -1.4581 5.3601 -1.0185
H -0.0861 1.7568 1.9152
H -1.7851 -1.0058 0.1785
O 1.6774 -0.3063 1.8469
H -0.3026 4.1444 1.2690
C -0.9311 -0.4315 0.5341
C -1.8344 2.7135 -1.3967
C -0.5818 2.0260 0.9917
C -1.7159 1.3806 -1.0222
C -0.6941 3.3644 0.6328
C 0.3473 -1.0091 -0.0912
H -0.8751 -0.5452 1.6155
H 0.3079 -0.8987 -1.1787
S 0.3700 -2.7750 0.2035
H 1.6417 0.6774 0.0934
H 1.5821 -1.2126 2.1652
H 2.5749 -2.9747 -0.6496
C 1.6068 -3.4007 -0.8932
H -2.3244 2.9921 -2.3178
SMILES: CS(=O)(=O)[C@H](CO)Cc1ccc(Cl)cc1

30
C10H15NO3S
H 1.4096 2.3196 -1.9115
H 1.9196 0.8621 -0.0131
H 1.8972 -2.1917 -1.1835
C 0.7755 1.4670 -1.7051
H -1.4590 -1.5809 -0.9670
S -1.2167 -0.1084 2.5962
C -1.4964 1.3845 1.6935
H -0.2305 2.9501 -3.5740
H -1.4877 1.1834 0.6265
O -1.1924 0.2386 3.9882
O 2.1042 -2.7570 -0.4341
H 0.6890 -1.2956 3.0066
C -1.1185 0.0958 -2.2522
C 1.9474 -1.9892 0.7390
C 0.5543 -1.3673 0.8401
H -0.7397 2.1134 1.9705
H 2.7109 -1.2048 0.7995
C 0.4349 -0.6359 2.1741
O -2.1373 -1.1001 2.1173
H -1.9701 -0.1234 -2.8831
H 2.1066 -2.6728 1.5720
C 0.2676 -0.4791 -0.3461
C -0.8209 -0.7332 -1.1785
H 1.0773 0.2437 2.2363
H -0.1731 -2.1798 0.8400
C -0.3245 1.2105 -2.5286
H -1.5314 1.9866 -3.9652
H -2.4789 1.7223 2.0168
C 1.0627 0.6323 -0.6348
N -0.5797 2.0093 -3.6402
SMILES: CS(=O)(=O)C[C@H](CO)c1ccc(N)cc1

18
C4H9ClO3S
Cl -0.4422 -2.4094 0.0756
O 1.8972 0.3936 1.6442
H 0.4716 -0.6238 -1.9296
H 1.7730 -1.7118 -0.0819
C 0.8544 -1.1698 0.1324
H 1.2146 -1.4288 2.2187
H -0.0587 -0.2604 1.8631
C 0.9245 -0.6175 1.5540
H -2.1266 -0.1456 0.2820
H -2.2671 -0.1840 -1.5035
H -2.7760 1.2715 -0.6003
C 0.6889 -0.1424 -0.9781
C -2.0788 0.4366 -0.6323
S -0.4909 1.1819 -0.7893
H 1.6223 0.4151 -1.0832
O -0.1993 1.8642 0.4463
H 1.4566 1.2162 1.4003
O -0.4635 1.9145 -2.0183
SMILES: CS(=O)(=O)C[C@H](Cl)CO

19
C5H10O3S
H 1.0393 -0.5049 -0.2869
C 0.7509 1.5521 0.2743
O -2.3416 -0.4555 -0.1107
H -1.5497 -0.9935 -1.8257
O -0.7092 -0.8171 -2.2728
S -1.1245 -0.3916 0.7568
H -0.0646 2.2698 0.4127
C 0.2482 0.2433 -0.3053
H 1.8328 2.2926 2.0673
O 1.5834 0.3025 2.1355
H 0.4097 -2.0440 1.4799
C -0.5233 -2.0713 0.9209
H -0.3830 -2.4913 -0.0727
C 1.4437 1.3747 1.5964
C -0.2696 0.4041 -1.7290
H 0.5501 0.7652 -2.3515
H 1.4574 2.0339 -0.4099
H -1.2831 -2.6217 1.4698
H -1.0667 1.1524 -1.7490
SMILES: C[S@](=O)[C@@H](CO)CC=O

17
C4H9ClO2S
C -0.1878 1.5248 -1.2381
H 2.1918 -1.4495 1.8879
Cl 1.3237 2.1051 -1.9885
C 1.6167 -1.3631 0.9699
C 0.0073 0.1602 -0.6036
C -1.3424 -0.4550 -0.2242
H -0.4983 2.2654 -0.5081
H -0.9370 1.4712 -2.0230
H 2.2509 -1.5726 0.1104
O 0.1182 0.5265 2.0304
O -2.1580 0.4463 0.4820
H -1.8712 -0.7138 -1.1417
H -1.6905 0.6200 1.3114
H -1.1884 -1.3791 0.3402
S 1.0593 0.3392 0.8846
H 0.7606 -2.0332 1.0042
H 0.5452 -0.4925 -1.2939
SMILES: C[S@](=O)[C@@H](CO)CCl